## Bond dissociation enthalpies (calculated, gas phase, 298.15 K, machine-learned potential, ±2 kJ/mol)

### CS(=O)(=O)c1cccc(S(=O)(=O)NCF)c1

bond: radicals formed; bond dissociation enthalpy (kJ/mol)
C-S: [CH3] + O=[S](=O)c1cccc(S(=O)(=O)NCF)c1; 303.7
N-S: CS(=O)(=O)c1cccc([S](=O)=O)c1 + [NH]CF; 313.1
C-S: C[S](=O)=O + O=S(=O)(NCF)c1c[c]ccc1; 344.5
C-S: CS(=O)(=O)c1c[c]ccc1 + O=[S](=O)NCF; 356.4
C-N: CS(=O)(=O)c1cccc(S([NH])(=O)=O)c1 + [CH2]F; 401.5
C-H: CS(=O)(=O)c1cccc(S(=O)(=O)N[CH]F)c1 + [H]; 420.0
C-H: [CH2]S(=O)(=O)c1cccc(S(=O)(=O)NCF)c1 + [H]; 437.2
N-H: CS(=O)(=O)c1cccc(S(=O)(=O)[N]CF)c1 + [H]; 443.9
C-F: [CH2]NS(=O)(=O)c1cccc(S(C)(=O)=O)c1 + [F]; 467.3
C-H: CS(=O)(=O)c1c[c]cc(S(=O)(=O)NCF)c1 + [H]; 476.2
C-H: CS(=O)(=O)c1[c]ccc(S(=O)(=O)NCF)c1 + [H]; 481.3
C-H: CS(=O)(=O)c1cc[c]c(S(=O)(=O)NCF)c1 + [H]; 481.4
C-H: CS(=O)(=O)c1[c]c(S(=O)(=O)NCF)ccc1 + [H]; 484.1

### CC(=O)Nc1cnccc1Br

C-Br: CC(=O)Nc1[c]ccnc1 + [Br]; 342.8
C-N: C[C]=O + [NH]c1cnccc1Br; 346.3
C-C: [CH3] + O=[C]Nc1cnccc1Br; 372.5
C-H: [CH2]C(=O)Nc1cnccc1Br + [H]; 410.1
N-H: CC(=O)[N]c1cnccc1Br + [H]; 412.9
C-H: CC(=O)Nc1[c]nccc1Br + [H]; 451.2
C-H: CC(=O)Nc1cn[c]cc1Br + [H]; 451.8
C-N: CC([NH])=O + Brc1[c]cncc1; 465.3
C-H: CC(=O)Nc1cnc[c]c1Br + [H]; 476.1